**Computed bonds broken and formed (isolated molecules, 298.15 K, bond dissociation enthalpies in kJ/mol, ±2 kJ/mol)**

ON=Cc1cccnn1 + CCl (chloromethane) → Cc1ccc(C=NO)nn1 + Cl (hydrogen chloride): ΔH -52.4 kJ/mol
  broken: C-H in ON=Cc1cccnn1 456.9, C-Cl in CCl (chloromethane) 349.7
  formed: C-C in Cc1ccc(C=NO)nn1 427.9, H-Cl in Cl (hydrogen chloride) 431.1